**Proton affinities, calculated (isolated molecules, 298.15 K, ±0.6 kcal/mol)**

CC(C)(C)c1cccc2ccc(N)cc12:

| ion formed | atom | proton affinity (kcal/mol) |
| --- | --- | --- |
| CC(C)(C)c1cccc2ccc([NH3+])cc12 | N | 214.2 |

CC(C)(C)c1cccc2ccc(O)cc12:

| ion formed | atom | proton affinity (kcal/mol) |
| --- | --- | --- |
| CC(C)(C)c1cccc2ccc([OH2+])cc12 | O | 182.4 |

CC(C)(C)c1cccc2ccc(S(C)(=O)=O)cc12:

| ion formed | atom | proton affinity (kcal/mol) |
| --- | --- | --- |
| CC(C)(C)c1cccc2ccc(S(C)(=O)=[OH+])cc12 | O | 201.4 |

CC(C)(C)c1cccc2ccc(S)cc12:

| ion formed | atom | proton affinity (kcal/mol) |
| --- | --- | --- |
| CC(C)(C)c1cccc2ccc([SH2+])cc12 | S | 194.5 |